Calculated isomers (isolated molecules, 298.15 K, machine-learned potential, ±0.9 kJ/mol)

**C12H16O3**

isomer	ΔH relative to the lowest isomer listed (kJ/mol)
C=C(C)[C@@H](O)[C@@H](O)COc1ccccc1	0.0
C=C(C)[C@@H](O)[C@H](O)COc1ccccc1	1.9

**C9H14NP**

isomer	ΔH relative to the lowest isomer listed (kJ/mol)
CP(C)/C=C/[C@@H]1C[C@H]1CC#N	3.6
CP(C)/C=C\[C@@H]1C[C@H]1CC#N	0.0
CP(C)/C=C\[C@@H]1C[C@@H]1CC#N	3.3
CP(C)/C=C/[C@@H]1C[C@@H]1CC#N	2.0

**C10H13N7O**

isomer	ΔH relative to the lowest isomer listed (kJ/mol)
O=C(Nc1nn[nH]n1)[C@@H]1CC[C@@H]1Cc1cc[nH]n1	13.4
O=C(Nc1nn[nH]n1)[C@@H]1CC[C@H]1Cc1cc[nH]n1	0.0

**C8H11N**

isomer	ΔH relative to the lowest isomer listed (kJ/mol)
C#C/C=C\N(C)CC=C	6.0
C#C/C=C/N(C)CC=C	0.0

**C6H11ClO3S**

isomer	ΔH relative to the lowest isomer listed (kJ/mol)
CS(=O)(=O)[C@@H]1CCC[C@]1(O)Cl	3.5
CS(=O)(=O)[C@@H]1CCC[C@@]1(O)Cl	0.0

**C10H16O**

isomer	ΔH relative to the lowest isomer listed (kJ/mol)
CC(C)(C)C1=C[C@@H]([C@@H]2CO2)C1	0.0
CC(C)(C)C1=C[C@@H]([C@H]2CO2)C1	0.7